**Calculated geometry (isolated molecules, Å, at the energy minimum)**

C=CCc1cc(CC(C)=O)[nH]n1, C9H12N2O

Rotational constants (GHz): 2.601, 0.398, 0.361

24
C9H12N2O
C -2.555 1.754 -3.230
C -2.640 1.409 -1.946
C -2.000 2.171 -0.825
C -1.019 1.336 -0.062
C -0.002 0.500 -0.570
C 0.619 -0.024 0.544
C 1.788 -0.946 0.645
C 1.860 -1.808 1.890
C 2.665 -3.071 1.766
O 1.332 -1.485 2.933
N -0.019 0.505 1.611
N -1.030 1.323 1.268
H -2.007 2.635 -3.536
H -3.034 1.171 -4.003
H -3.190 0.517 -1.667
H -1.504 3.055 -1.229
H -2.756 2.515 -0.117
H 0.238 0.307 -1.602
H 1.825 -1.582 -0.239
H 2.725 -0.376 0.638
H 3.612 -2.875 1.264
H 2.839 -3.500 2.748
H 2.113 -3.782 1.150
H 0.139 0.250 2.570

C=CCc1cc(CCl)n[nH]1, C7H9ClN2

Rotational constants (GHz): 4.107, 0.456, 0.431

19
C7H9ClN2
C 2.107 2.293 -1.672
C 0.872 1.800 -1.587
C 0.553 0.334 -1.624
C 0.004 -0.148 -0.318
C -1.007 -1.028 -0.003
C -1.006 -1.092 1.407
C -1.890 -1.870 2.308
Cl -1.679 -3.639 2.077
N -0.070 -0.308 1.931
N 0.527 0.252 0.865
H 2.961 1.642 -1.803
H 2.293 3.356 -1.628
H 0.033 2.473 -1.454
H -0.186 0.125 -2.397
H 1.455 -0.227 -1.877
H -1.638 -1.564 -0.689
H -1.649 -1.649 3.342
H -2.940 -1.672 2.119
H 1.261 0.923 1.003

C=CCc1cc(CF)[nH]n1, C7H9FN2

Rotational constants (GHz): 3.334, 0.634, 0.565

19
C7H9FN2
C 0.198 -3.370 0.666
C -0.029 -2.193 1.247
C 0.970 -1.076 1.302
C 0.476 0.156 0.612
C -0.041 0.277 -0.698
C -0.335 1.614 -0.841
C -0.858 2.388 -1.993
F -1.876 3.240 -1.576
N 0.008 2.202 0.327
N 0.482 1.330 1.236
H -0.554 -4.145 0.647
H 1.149 -3.587 0.197
H -0.992 -1.998 1.705
H 1.186 -0.807 2.336
H 1.904 -1.408 0.845
H -0.183 -0.503 -1.425
H -1.260 1.713 -2.744
H -0.088 3.014 -2.443
H -0.158 3.154 0.599

C=CCc1cc(CN)n[nH]1, C7H11N3

Rotational constants (GHz): 4.777, 0.604, 0.554

21
C7H11N3
C 2.901 -2.379 -1.043
C 2.092 -2.041 -0.040
C 0.594 -2.079 -0.125
C -0.009 -0.715 -0.002
C -1.123 -0.250 0.659
C -1.181 1.132 0.362
C -2.196 2.139 0.828
N -2.004 3.499 0.351
N -0.172 1.496 -0.421
N 0.521 0.358 -0.630
H 3.975 -2.326 -0.942
H 2.505 -2.728 -1.988
H 2.512 -1.690 0.895
H 0.186 -2.699 0.674
H 0.297 -2.535 -1.072
H -1.799 -0.827 1.266
H -2.201 2.155 1.920
H -3.190 1.805 0.527
H -1.080 3.812 0.618
H -1.991 3.492 -0.661
H 1.363 0.383 -1.175

C=CCc1cc(COC)[nH]n1, C8H12N2O

Rotational constants (GHz): 2.402, 0.536, 0.491

23
C8H12N2O
C -1.350 3.315 -1.764
C -0.507 2.878 -0.830
C 0.814 2.230 -1.121
C 0.895 0.842 -0.566
C -0.013 -0.228 -0.745
C 0.523 -1.274 -0.029
C 0.076 -2.680 0.205
O 0.189 -3.056 1.563
C -0.748 -2.380 2.378
N 1.667 -0.805 0.517
N 1.908 0.486 0.217
H -1.114 3.224 -2.816
H -2.291 3.777 -1.502
H -0.771 2.976 0.218
H 0.976 2.213 -2.200
H 1.625 2.806 -0.674
H -0.930 -0.225 -1.308
H -0.954 -2.789 -0.148
H 0.701 -3.381 -0.347
H -0.608 -1.297 2.336
H -0.591 -2.725 3.396
H -1.770 -2.616 2.069
H 2.273 -1.291 1.152

C=CCc1cc(Cc2ccccc2)n[nH]1, C13H14N2

Rotational constants (GHz): 1.654, 0.252, 0.247

29
C13H14N2
C 3.633 3.612 -1.454
C 3.165 2.450 -1.906
C 2.848 1.277 -1.025
C 1.381 0.978 -1.002
C 0.674 -0.203 -0.961
C -0.685 0.182 -0.914
C -1.895 -0.692 -0.820
C -1.989 -1.404 0.508
C -2.000 -0.670 1.696
C -2.093 -1.311 2.924
C -2.171 -2.700 2.984
C -2.156 -3.440 1.809
C -2.066 -2.792 0.579
N -0.812 1.505 -0.927
N 0.455 1.963 -0.978
H 3.838 3.761 -0.401
H 3.835 4.436 -2.122
H 2.964 2.327 -2.964
H 3.369 0.386 -1.376
H 3.201 1.480 -0.011
H 1.078 -1.200 -0.949
H -2.771 -0.059 -0.965
H -1.885 -1.428 -1.624
H -1.932 0.410 1.648
H -2.103 -0.729 3.834
H -2.240 -3.200 3.940
H -2.213 -4.518 1.846
H -2.055 -3.373 -0.335
H 0.625 2.951 -1.034